Tautomeric equilibria (computed, gas phase, 298.15 K, from a machine-learned potential, ±0.5 kcal/mol)

{"tautomer_a": "OC(=Cc1ccco1)C1CC1", "tautomer_b": "O=C(Cc1ccco1)C1CC1", "delta_h_a_to_b_kcal_per_mol": -6.5, "delta_g_a_to_b_kcal_per_mol": -7.1, "b_at_equilibrium": ">99"}
{"tautomer_a": "OC(=Cc1ccco1)C1CC1", "tautomer_b": "OC(Cc1ccco1)=C1CC1", "delta_h_a_to_b_kcal_per_mol": 15.7, "delta_g_a_to_b_kcal_per_mol": 15.0, "b_at_equilibrium": "<1"}
{"tautomer_a": "OC=C(CO)C1CC1", "tautomer_b": "O=CC(CO)C1CC1", "delta_h_a_to_b_kcal_per_mol": -7.4, "delta_g_a_to_b_kcal_per_mol": -7.5, "b_at_equilibrium": ">99"}